Computed conformers (isolated molecules, atoms numbered as in the SMILES, hydrogens last, ±0.4 kJ/mol)

**C=CC(C=C)C[C@H](C=C)COC**

| conformer | shape | energy above the lowest (kJ/mol) |
| --- | --- | --- |
| 1 | C1-C2-C3-C4 -16°; C2-C3-C4-C5 115°; C2-C3-C6-C7 163°; C3-C6-C7-C8 -72°; C6-C7-C8-C9 118° | 0.0 |
| 2 | C1-C2-C3-C4 -118°; C2-C3-C4-C5 -114°; C2-C3-C6-C7 174°; C3-C6-C7-C8 -70°; C6-C7-C8-C9 -13° | 1.6 |
| 3 | C1-C2-C3-C4 -112°; C2-C3-C4-C5 -118°; C2-C3-C6-C7 -63°; C3-C6-C7-C8 -65°; C6-C7-C8-C9 115° | 2.6 |
| 4 | C1-C2-C3-C4 -121°; C2-C3-C4-C5 118°; C2-C3-C6-C7 179°; C3-C6-C7-C8 -175°; C6-C7-C8-C9 114° | 4.8 |
| 5 | C1-C2-C3-C4 -120°; C2-C3-C4-C5 -116°; C2-C3-C6-C7 173°; C3-C6-C7-C8 -70°; C6-C7-C8-C9 -11° | 5.3 |

**C=CC(C=C)C[C@H](C=C)NC(C)=O**

| conformer | shape | energy above the lowest (kJ/mol) |
| --- | --- | --- |
| 1 | C1-C2-C3-C4 -120°; C2-C3-C4-C5 134°; C2-C3-C6-C7 -163°; C3-C6-C7-C8 -165°; C6-C7-C8-C9 -130° | 0.0 |
| 2 | C1-C2-C3-C4 -15°; C2-C3-C4-C5 114°; C2-C3-C6-C7 165°; C3-C6-C7-C8 -67°; C6-C7-C8-C9 117° | 2.9 |
| 3 | C1-C2-C3-C4 0°; C2-C3-C4-C5 -116°; C2-C3-C6-C7 62°; C3-C6-C7-C8 -176°; C6-C7-C8-C9 -132° | 3.1 |
| 4 | C1-C2-C3-C4 121°; C2-C3-C4-C5 -115°; C2-C3-C6-C7 179°; C3-C6-C7-C8 -71°; C6-C7-C8-C9 -11° | 3.7 |
| 5 | C1-C2-C3-C4 -109°; C2-C3-C4-C5 -119°; C2-C3-C6-C7 -61°; C3-C6-C7-C8 -72°; C6-C7-C8-C9 -10° | 4.8 |

**C=CC(C=C)C[C@H](C=C)[N+](=O)[O-]**

| conformer | shape | energy above the lowest (kJ/mol) |
| --- | --- | --- |
| 1 | C1-C2-C3-C4 -123°; C2-C3-C4-C5 127°; C2-C3-C6-C7 -175°; C3-C6-C7-C8 179°; C6-C7-C8-C9 121° | 0.0 |
| 2 | C1-C2-C3-C4 -118°; C2-C3-C4-C5 0°; C2-C3-C6-C7 -179°; C3-C6-C7-C8 174°; C6-C7-C8-C9 120° | 5.1 |
| 3 | C1-C2-C3-C4 120°; C2-C3-C4-C5 118°; C2-C3-C6-C7 61°; C3-C6-C7-C8 -179°; C6-C7-C8-C9 2° | 5.6 |
| 4 | C1-C2-C3-C4 121°; C2-C3-C4-C5 -122°; C2-C3-C6-C7 172°; C3-C6-C7-C8 -170°; C6-C7-C8-C9 122° | 6.2 |
| 5 | C1-C2-C3-C4 -117°; C2-C3-C4-C5 -108°; C2-C3-C6-C7 -170°; C3-C6-C7-C8 -176°; C6-C7-C8-C9 -1° | 9.8 |

**C=C[C@H](C=O)C[C@H](C=C)B(O)O**

| conformer | shape | energy above the lowest (kJ/mol) |
| --- | --- | --- |
| 1 | C1-C2-C3-C4 -109°; C2-C3-C4-O5 -122°; C2-C3-C6-C7 -64°; C3-C6-C7-C8 -62°; C6-C7-C8-C9 133° | 0.0 |
| 2 | C1-C2-C3-C4 -106°; C2-C3-C4-O5 -100°; C2-C3-C6-C7 -159°; C3-C6-C7-C8 -61°; C6-C7-C8-C9 133° | 3.8 |
| 3 | C1-C2-C3-C4 -115°; C2-C3-C4-O5 111°; C2-C3-C6-C7 180°; C3-C6-C7-C8 -79°; C6-C7-C8-C9 132° | 8.9 |

**C=C[C@H](C=O)C[C@@H](C=C)B(O)O**

| conformer | shape | energy above the lowest (kJ/mol) |
| --- | --- | --- |
| 1 | C1-C2-C3-C4 -120°; C2-C3-C4-O5 131°; C2-C3-C6-C7 -174°; C3-C6-C7-C8 65°; C6-C7-C8-C9 -131° | 0.0 |
| 2 | C1-C2-C3-C4 -105°; C2-C3-C4-O5 -123°; C2-C3-C6-C7 -139°; C3-C6-C7-C8 177°; C6-C7-C8-C9 -125°; hydrogen bond O12-H···O5 1.97 Å | 5.4 |
| 3 | C1-C2-C3-C4 -111°; C2-C3-C4-O5 128°; C2-C3-C6-C7 -58°; C3-C6-C7-C8 -179°; C6-C7-C8-C9 -117° | 6.0 |